Interaction energies, calculated (gas phase, molecules kept rigid in the shapes that they have in contact, zero with the same shapes far apart, from a machine-learned potential, ±0.004 eV)

CNC(C)=O and N#N, C···N:

{"distance_angstrom": 2.86, "energy_ev": -0.020}
{"distance_angstrom": 3.06, "energy_ev": -0.059}
{"distance_angstrom": 3.26, "energy_ev": -0.068}
{"distance_angstrom": 3.46, "energy_ev": -0.063}
{"distance_angstrom": 3.66, "energy_ev": -0.054}
{"distance_angstrom": 3.96, "energy_ev": -0.040}
{"distance_angstrom": 4.26, "energy_ev": -0.029}
{"distance_angstrom": 4.76, "energy_ev": -0.017}
{"distance_angstrom": 5.26, "energy_ev": -0.009}
{"distance_angstrom": 6.26, "energy_ev": -0.004}
{"distance_angstrom": 7.26, "energy_ev": -0.002}
{"distance_angstrom": 9.26, "energy_ev": 0.000}

Fc1ccon1 and Nc1ccccc1, O···C:

{"distance_angstrom": 2.78, "energy_ev": -0.132}
{"distance_angstrom": 2.98, "energy_ev": -0.223}
{"distance_angstrom": 3.18, "energy_ev": -0.244}
{"distance_angstrom": 3.38, "energy_ev": -0.232}
{"distance_angstrom": 3.58, "energy_ev": -0.207}
{"distance_angstrom": 3.88, "energy_ev": -0.165}
{"distance_angstrom": 4.18, "energy_ev": -0.128}
{"distance_angstrom": 4.68, "energy_ev": -0.084}
{"distance_angstrom": 5.18, "energy_ev": -0.056}
{"distance_angstrom": 6.18, "energy_ev": -0.027}
{"distance_angstrom": 7.18, "energy_ev": -0.015}
{"distance_angstrom": 9.18, "energy_ev": -0.005}